# Reaction enthalpies from bond strengths, computed (isolated molecules, 298.15 K, bond dissociation enthalpies in kJ/mol, from a machine-learned potential, ±2 kJ/mol)

CC(=O)NCC(=O)NCC1CC1 + methane, C -> acetone, CC(C)=O + NCC(=O)NCC1CC1: ΔH 72 kJ/mol
  broken: C-N in CC(=O)NCC(=O)NCC1CC1 403, C-H in methane, C 438
  formed: C-C in acetone, CC(C)=O 352, N-H in NCC(=O)NCC1CC1 417